Conformers, computed (gas phase, atoms numbered as in the SMILES, hydrogens last, machine-learned potential, ±0.4 kJ/mol)

C/C=C/C=C\C=C/Oc1ccccc1

conformer: shape | energy above the lowest (kJ/mol)
1: C2-C3-C4-C5 180°; C4-C5-C6-C7 -179°; C6-C7-O8-C9 -152°; C7-O8-C9-C10 30° | 0.00
2: C2-C3-C4-C5 179°; C4-C5-C6-C7 -177°; C6-C7-O8-C9 -153°; C7-O8-C9-C10 28° | 0.04
3: C2-C3-C4-C5 171°; C4-C5-C6-C7 -45°; C6-C7-O8-C9 141°; C7-O8-C9-C10 165° | 10.91
4: C2-C3-C4-C5 -41°; C4-C5-C6-C7 173°; C6-C7-O8-C9 152°; C7-O8-C9-C10 154° | 12.90

CP(C)[C@@H]1NCN(C=O)[C@@H]2CCCC[C@@H]21

1: C1-P2-C4-N5 30°; C6-N7-C8-O9 -4°; N7 on C10 axial; C4 on C15 equatorial | 0.00
2: C1-P2-C4-N5 -74°; C6-N7-C8-O9 -3°; N7 on C10 axial; C4 on C15 equatorial | 0.28
3: C1-P2-C4-N5 -75°; C6-N7-C8-O9 172°; N7 on C10 axial; C4 on C15 equatorial | 5.26
4: C1-P2-C4-N5 31°; C6-N7-C8-O9 170°; N7 on C10 axial; C4 on C15 equatorial | 5.53
5: C1-P2-C4-N5 166°; C6-N7-C8-O9 -5°; N7 on C10 axial; C4 on C15 equatorial | 11.00

CP(C)[C@@H]1NCN(C=O)[C@H]2CCCC[C@@H]12

1: C1-P2-C4-N5 50°; C6-N7-C8-O9 -178°; N7 on C10 equatorial; C4 on C15 axial | 0.00
2: C1-P2-C4-N5 -48°; C6-N7-C8-O9 7°; N7 on C10 equatorial; C4 on C15 axial | 5.33
3: C1-P2-C4-N5 -55°; C6-N7-C8-O9 -180° | 18.53
4: C1-P2-C4-N5 -156°; C6-N7-C8-O9 -177°; N7 on C10 equatorial; C4 on C15 axial | 18.77
5: C1-P2-C4-N5 -49°; C6-N7-C8-O9 3°; N7 on C10 axial; C4 on C15 equatorial | 25.03

CP(C)[C@@H]1NCN(C=O)[C@H]2CCCC[C@H]12

1: C1-P2-C4-N5 -58°; C6-N7-C8-O9 8°; N7 on C10 equatorial; C4 on C15 equatorial | 0.00
2: C1-P2-C4-N5 -164°; C6-N7-C8-O9 -5°; N7 on C10 equatorial; C4 on C15 equatorial | 5.51
3: C1-P2-C4-N5 -167°; C6-N7-C8-O9 159°; N7 on C10 equatorial; C4 on C15 equatorial | 8.86
4: C1-P2-C4-N5 -60°; C6-N7-C8-O9 160°; N7 on C10 equatorial; C4 on C15 equatorial | 11.67
5: C1-P2-C4-N5 -166°; C6-N7-C8-O9 -3°; N7 on C10 equatorial; C4 on C15 equatorial | 13.96

NC[C@@H]1C[C@@H](F)[C@@]2(O)C[C@H](/N=C\c3ccccc3)[C@@H]2O1

1: H21-N1-C2-C3 176°; N1-C2-C3-C4 60°; C5-C7-O8-H29 -169°; C9-C10-N11-C12 160°; N11-C12-C13-C14 45°; C2 on C3 equatorial; F6 on C5 axial; O8 on C7 axial; C9 on C7 equatorial; C10 on C19 equatorial; hydrogen bond O8-H···N11 1.96 Å | 0.00
2: H21-N1-C2-C3 79°; N1-C2-C3-C4 -62°; C5-C7-O8-H29 -169°; C9-C10-N11-C12 161°; N11-C12-C13-C14 -137°; C2 on C3 equatorial; F6 on C5 axial; O8 on C7 axial; C9 on C7 equatorial; C10 on C19 equatorial; hydrogen bond O8-H···N11 1.95 Å | 4.03
3: H21-N1-C2-C3 -75°; N1-C2-C3-C4 -66°; C5-C7-O8-H29 -169°; C9-C10-N11-C12 161°; N11-C12-C13-C14 -139°; C2 on C3 equatorial; F6 on C5 axial; O8 on C7 axial; C9 on C7 equatorial; C10 on C19 equatorial; hydrogen bond O8-H···N11 1.96 Å | 4.24
4: H21-N1-C2-C3 -60°; N1-C2-C3-C4 -174°; C5-C7-O8-H29 -158°; C9-C10-N11-C12 113°; N11-C12-C13-C14 -40°; C2 on C3 equatorial; F6 on C5 axial; O8 on C7 axial; C9 on C7 equatorial; C10 on C19 equatorial; hydrogen bond O8-H···N11 1.97 Å | 4.40

NC[C@@H]1C[C@@H](F)[C@]2(O)C[C@@H](/N=C\c3ccccc3)[C@@H]2O1

1: H21-N1-C2-C3 64°; N1-C2-C3-C4 62°; C5-C7-O8-H29 -51°; C9-C10-N11-C12 -111°; N11-C12-C13-C14 -140° | 0.00
2: H21-N1-C2-C3 -53°; N1-C2-C3-C4 -180°; C5-C7-O8-H29 176°; C9-C10-N11-C12 -114°; N11-C12-C13-C14 -141°; hydrogen bond O8-H···N11 2.09 Å | 3.19
3: H21-N1-C2-C3 -53°; N1-C2-C3-C4 -177°; C5-C7-O8-H29 -54°; C9-C10-N11-C12 -48°; N11-C12-C13-C14 139° | 5.43
4: H21-N1-C2-C3 -176°; N1-C2-C3-C4 63°; C5-C7-O8-H29 -54°; C9-C10-N11-C12 163°; N11-C12-C13-C14 66° | 6.33
5: H21-N1-C2-C3 -73°; N1-C2-C3-C4 -59°; C5-C7-O8-H29 -51°; C9-C10-N11-C12 -49°; N11-C12-C13-C14 141° | 11.65